Computed conformers (gas phase, atoms numbered as in the SMILES, hydrogens last, ±0.1 kcal/mol)

c1nc2c([nH]1)[C@@H]1NCCC[C@@H]1SC2

conformer	shape	energy above the lowest (kcal/mol)
1	C4 on C6 axial; S12 on C11 equatorial	0.00
2	C4 on C6 equatorial; S12 on C11 axial	0.28
3	C4 on C6 equatorial; S12 on C11 axial	4.90
4	differs in other angles	6.55

c1nc2c([nH]1)[C@@H]1NCCC[C@H]1SC2

conformer	shape	energy above the lowest (kcal/mol)
1	C4 on C6 equatorial; S12 on C11 equatorial	0.00
2	C4 on C6 equatorial; S12 on C11 equatorial	3.53
3	differs in other angles	6.86

CC(C)[C@@H](NCN)C(=O)O

conformer	shape	energy above the lowest (kcal/mol)
1	C1-C2-C4-N5 66°; C2-C4-N5-C6 -160°; C4-N5-C6-N7 80°; N5-C6-N7-H22 47°; C2-C4-C8-O9 -108°	0.00
2	C1-C2-C4-N5 171°; C2-C4-N5-C6 -151°; C4-N5-C6-N7 -177°; N5-C6-N7-H22 55°; C2-C4-C8-O9 77°; hydrogen bond O10-H···N5 1.91 Å	0.65
3	C1-C2-C4-N5 -63°; C2-C4-N5-C6 -164°; C4-N5-C6-N7 72°; N5-C6-N7-H22 68°; C2-C4-C8-O9 -95°	0.80
4	C1-C2-C4-N5 -174°; C2-C4-N5-C6 -177°; C4-N5-C6-N7 175°; N5-C6-N7-H22 68°; C2-C4-C8-O9 110°	1.11
5	C1-C2-C4-N5 -174°; C2-C4-N5-C6 -158°; C4-N5-C6-N7 -62°; N5-C6-N7-H22 -152°; C2-C4-C8-O9 -65°	1.58